Conformers, computed (isolated molecules, atoms numbered as in the SMILES, hydrogens last, ±0.4 kJ/mol)

NC(=O)/C=C/[C@@H]1C[C@@H]1S:

conformer: shape | relative energy (kJ/mol)
- 1: H10-N1-C2-O3 159°; N1-C2-C4-C5 -18°; C4-C5-C6-C7 -145°; C7-C8-S9-H18 -144° | 0.0
- 2: H10-N1-C2-O3 -10°; N1-C2-C4-C5 19°; C4-C5-C6-C7 -149°; C7-C8-S9-H18 71° | 1.4
- 3: H10-N1-C2-O3 -8°; N1-C2-C4-C5 -178°; C4-C5-C6-C7 13°; C7-C8-S9-H18 -141° | 1.6
- 4: H10-N1-C2-O3 -167°; N1-C2-C4-C5 -177°; C4-C5-C6-C7 6°; C7-C8-S9-H18 81° | 4.5
- 5: H10-N1-C2-O3 8°; N1-C2-C4-C5 177°; C4-C5-C6-C7 139°; C7-C8-S9-H18 87° | 9.7

18
NC(=O)/C=C/[C@@H]1C[C@@H]1S conformer 1, 0.0 kJ/mol
N 2.988 0.539 -0.355
C 2.189 1.616 -0.081
O 2.587 2.761 -0.202
C 0.793 1.332 0.330
C 0.153 0.175 0.130
C -1.245 -0.051 0.515
C -1.679 -1.412 1.003
C -2.161 -0.922 -0.327
S -1.576 -1.787 -1.767
H 2.769 -0.356 0.038
H 3.957 0.749 -0.512
H 0.288 2.182 0.770
H 0.654 -0.649 -0.365
H -1.737 0.798 0.972
H -0.928 -2.189 0.994
H -2.387 -1.463 1.815
H -3.189 -0.598 -0.379
H -1.478 -0.727 -2.578

18
NC(=O)/C=C/[C@@H]1C[C@@H]1S conformer 2, 1.4 kJ/mol
N 1.023 2.515 -1.459
C -0.341 2.401 -1.432
O -1.073 3.289 -1.830
C -0.897 1.154 -0.852
C -0.225 0.321 -0.050
C -0.814 -0.887 0.544
C -0.336 -1.359 1.895
C -0.003 -2.165 0.679
S 1.653 -2.195 0.021
H 1.377 3.305 -1.969
H 1.588 1.687 -1.450
H -1.939 0.985 -1.089
H 0.804 0.535 0.215
H -1.859 -1.043 0.317
H 0.470 -0.798 2.344
H -1.067 -1.758 2.582
H -0.563 -3.075 0.525
H 2.202 -2.911 1.009

18
NC(=O)/C=C/[C@@H]1C[C@@H]1S conformer 3, 1.6 kJ/mol
N 1.044 -1.759 2.623
C 1.528 -1.088 1.539
O 2.694 -1.163 1.199
C 0.518 -0.252 0.837
C 0.864 0.416 -0.265
C -0.012 1.242 -1.112
C -1.388 1.683 -0.702
C -1.254 0.678 -1.805
S -1.870 -0.955 -1.480
H 1.653 -2.417 3.073
H 0.060 -1.811 2.800
H -0.487 -0.220 1.236
H 1.896 0.318 -0.584
H 0.522 1.939 -1.743
H -1.758 1.316 0.244
H -1.698 2.684 -0.959
H -1.416 1.031 -2.812
H -0.896 -1.641 -2.089

18
NC(=O)/C=C/[C@@H]1C[C@@H]1S conformer 4, 4.5 kJ/mol
N -2.375 -0.025 -2.412
C -1.583 -0.896 -1.722
O -1.485 -2.067 -2.035
C -0.890 -0.298 -0.550
C -0.043 -1.042 0.163
C 0.753 -0.611 1.328
C 0.620 0.741 1.971
C 1.871 0.419 1.212
S 2.177 1.161 -0.379
H -2.294 0.964 -2.269
H -2.766 -0.351 -3.277
H -1.085 0.739 -0.309
H 0.085 -2.070 -0.157
H 1.005 -1.419 2.000
H -0.054 1.447 1.509
H 0.677 0.790 3.048
H 2.761 0.192 1.780
H 2.627 2.327 0.100

NC(=O)/C=C/[C@@H]1C[C@H]1S:

- 1: H10-N1-C2-O3 5°; N1-C2-C4-C5 180°; C4-C5-C6-C7 -147°; C7-C8-S9-H18 146° | 0.0
- 2: H10-N1-C2-O3 5°; N1-C2-C4-C5 179°; C4-C5-C6-C7 -7°; C7-C8-S9-H18 147° | 6.5
- 3: H10-N1-C2-O3 170°; N1-C2-C4-C5 178°; C4-C5-C6-C7 -14°; C7-C8-S9-H18 -74° | 7.9
- 4: H10-N1-C2-O3 -170°; N1-C2-C4-C5 -177°; C4-C5-C6-C7 87°; C7-C8-S9-H18 -73° | 8.3
- 5: H10-N1-C2-O3 157°; N1-C2-C4-C5 -20°; C4-C5-C6-C7 25°; C7-C8-S9-H18 -72° | 13.5

18
NC(=O)/C=C/[C@@H]1C[C@H]1S conformer 1, 0.0 kJ/mol
N -0.553 -3.386 1.496
C -0.411 -2.038 1.626
O -0.555 -1.473 2.696
C -0.054 -1.329 0.371
C 0.109 -0.004 0.379
C 0.453 0.805 -0.793
C 1.314 2.032 -0.606
C -0.144 2.194 -0.895
S -0.571 2.859 -2.487
H -0.860 -3.907 2.296
H -0.530 -3.833 0.601
H 0.071 -1.904 -0.539
H -0.026 0.507 1.327
H 0.570 0.280 -1.730
H 1.652 2.258 0.394
H 2.008 2.265 -1.399
H -0.771 2.509 -0.074
H -1.702 2.164 -2.663

18
NC(=O)/C=C/[C@@H]1C[C@H]1S conformer 2, 6.5 kJ/mol
N 3.344 0.562 1.018
C 2.081 1.072 1.064
O 1.855 2.207 1.441
C 1.023 0.137 0.599
C -0.256 0.519 0.616
C -1.406 -0.269 0.138
C -1.239 -1.572 -0.585
C -1.640 -0.351 -1.360
S -3.288 -0.334 -2.025
H 4.091 1.124 1.382
H 3.514 -0.401 0.807
H 1.317 -0.849 0.261
H -0.462 1.517 0.989
H -2.313 -0.165 0.718
H -1.998 -2.322 -0.421
H -0.244 -1.955 -0.748
H -0.876 0.097 -1.978
H -3.503 0.983 -1.917

18
NC(=O)/C=C/[C@@H]1C[C@H]1S conformer 3, 7.9 kJ/mol
N 2.151 -0.801 2.756
C 1.015 -1.204 2.118
O 0.263 -2.032 2.596
C 0.772 -0.532 0.813
C -0.292 -0.865 0.080
C -0.670 -0.262 -1.213
C -0.071 1.019 -1.708
C -1.486 1.015 -1.205
S -2.851 1.099 -2.342
H 2.832 -0.230 2.296
H 2.413 -1.291 3.592
H 1.479 0.216 0.477
H -0.943 -1.637 0.477
H -0.967 -0.968 -1.977
H 0.072 1.117 -2.773
H 0.664 1.516 -1.093
H -1.659 1.449 -0.231
H -2.722 2.392 -2.663

18
NC(=O)/C=C/[C@@H]1C[C@H]1S conformer 4, 8.3 kJ/mol
N 0.756 0.512 -3.419
C 0.825 -0.453 -2.458
O 1.144 -1.599 -2.713
C 0.460 0.012 -1.093
C 0.544 -0.825 -0.058
C 0.199 -0.515 1.342
C -1.224 -0.687 1.820
C -0.625 0.686 1.707
S -0.124 1.574 3.165
H 0.638 1.476 -3.177
H 1.087 0.280 -4.337
H 0.144 1.040 -0.966
H 0.889 -1.833 -0.268
H 0.948 -0.802 2.070
H -1.374 -1.087 2.810
H -1.961 -0.957 1.077
H -0.975 1.302 0.892
H -1.351 1.876 3.606

NC(=O)/C=C\[C@@H]1C[C@H]1S:

- 1: H10-N1-C2-O3 7°; N1-C2-C4-C5 176°; C4-C5-C6-C7 -150°; C7-C8-S9-H18 138° | 0.0
- 2: H10-N1-C2-O3 -4°; N1-C2-C4-C5 -179°; C4-C5-C6-C7 -145°; C7-C8-S9-H18 -74° | 1.5
- 3: H10-N1-C2-O3 10°; N1-C2-C4-C5 -38°; C4-C5-C6-C7 -159°; C7-C8-S9-H18 -78° | 8.4
- 4: H10-N1-C2-O3 -160°; N1-C2-C4-C5 36°; C4-C5-C6-C7 -136°; C7-C8-S9-H18 -71° | 9.8

18
NC(=O)/C=C\[C@@H]1C[C@H]1S conformer 1, 0.0 kJ/mol
N 2.117 -1.256 2.516
C 1.453 -0.921 1.372
O 1.744 -1.420 0.298
C 0.361 0.061 1.581
C -0.381 0.611 0.608
C -0.289 0.379 -0.836
C -0.675 1.512 -1.758
C -1.598 0.347 -1.602
S -1.775 -0.744 -2.994
H 2.923 -1.847 2.427
H 1.978 -0.750 3.368
H 0.157 0.350 2.604
H -1.148 1.316 0.916
H 0.479 -0.296 -1.173
H -0.975 2.448 -1.311
H -0.123 1.590 -2.682
H -2.497 0.514 -1.026
H -1.752 -1.894 -2.310

18
NC(=O)/C=C\[C@@H]1C[C@H]1S conformer 2, 1.5 kJ/mol
N -3.106 1.390 1.258
C -2.036 0.622 0.903
O -2.049 -0.589 1.040
C -0.893 1.402 0.368
C 0.263 0.882 -0.067
C 0.653 -0.531 -0.116
C 2.101 -0.873 0.154
C 1.576 -0.954 -1.242
S 1.219 -2.526 -1.991
H -3.933 0.923 1.579
H -3.133 2.375 1.083
H -1.012 2.478 0.331
H 1.011 1.581 -0.430
H -0.085 -1.248 0.204
H 2.291 -1.800 0.672
H 2.772 -0.058 0.382
H 1.874 -0.174 -1.928
H 2.487 -2.900 -2.202

18
NC(=O)/C=C\[C@@H]1C[C@H]1S conformer 3, 8.4 kJ/mol
N -1.195 -1.270 -1.721
C -2.196 -1.053 -0.815
O -3.173 -1.776 -0.744
C -2.035 0.113 0.096
C -0.904 0.552 0.662
C 0.448 -0.016 0.521
C 1.490 0.303 1.562
C 1.593 0.929 0.207
S 2.775 0.338 -0.983
H -1.381 -1.963 -2.424
H -0.569 -0.522 -1.957
H -2.974 0.582 0.355
H -0.980 1.406 1.327
H 0.520 -0.994 0.070
H 2.195 -0.476 1.805
H 1.194 0.945 2.379
H 1.333 1.975 0.123
H 3.858 0.927 -0.463

18
NC(=O)/C=C\[C@@H]1C[C@H]1S conformer 4, 9.8 kJ/mol
N 0.883 2.396 0.109
C -0.466 2.545 0.284
O -0.939 3.484 0.895
C -1.340 1.494 -0.302
C -1.096 0.179 -0.386
C 0.093 -0.554 0.079
C 0.699 -1.603 -0.830
C -0.061 -2.026 0.386
S 0.803 -2.623 1.821
H 1.220 1.812 -0.633
H 1.445 3.188 0.369
H -2.301 1.873 -0.620
H -1.873 -0.439 -0.825
H 0.785 -0.021 0.712
H 1.773 -1.712 -0.808
H 0.227 -1.762 -1.788
H -1.048 -2.439 0.233
H 1.196 -3.792 1.302

N[C@@H]1C[C@@H]1/C=C/C(=O)O:

- 1: H10-N1-C2-C3 -83°; C3-C4-C5-C6 142°; C5-C6-C7-O8 1°; C6-C7-O9-H18 -180° | 0.0
- 2: H10-N1-C2-C3 158°; C3-C4-C5-C6 143°; C5-C6-C7-O8 -180°; C6-C7-O9-H18 180° | 0.6
- 3: H10-N1-C2-C3 139°; C3-C4-C5-C6 146°; C5-C6-C7-O8 179°; C6-C7-O9-H18 180° | 8.5
- 4: H10-N1-C2-C3 154°; C3-C4-C5-C6 -6°; C5-C6-C7-O8 1°; C6-C7-O9-H18 180° | 9.3

18
N[C@@H]1C[C@@H]1/C=C/C(=O)O conformer 1, 0.0 kJ/mol
N 0.573 2.267 0.807
C 1.338 1.108 1.172
C 2.161 0.485 0.098
C 0.911 -0.225 0.587
C -0.253 -0.297 -0.296
C -1.056 -1.364 -0.383
C -2.203 -1.354 -1.303
O -2.519 -0.459 -2.048
O -2.906 -2.508 -1.227
H 1.148 3.097 0.840
H -0.205 2.404 1.438
H 1.735 1.045 2.179
H 2.096 0.944 -0.877
H 3.113 0.048 0.354
H 1.072 -1.085 1.221
H -0.473 0.568 -0.910
H -0.899 -2.256 0.206
H -3.631 -2.416 -1.857

18
N[C@@H]1C[C@@H]1/C=C/C(=O)O conformer 2, 0.6 kJ/mol
N 1.922 1.365 -0.284
C 0.979 1.176 -1.350
C -0.366 1.790 -1.171
C -0.216 0.283 -1.077
C -0.364 -0.363 0.228
C -0.939 -1.560 0.396
C -1.095 -2.206 1.704
O -1.606 -3.288 1.870
O -0.610 -1.479 2.737
H 2.641 0.655 -0.304
H 2.375 2.264 -0.366
H 1.351 1.123 -2.367
H -0.880 2.189 -2.032
H -0.532 2.309 -0.239
H -0.575 -0.286 -1.923
H 0.021 0.169 1.088
H -1.332 -2.130 -0.434
H -0.775 -2.012 3.524

18
N[C@@H]1C[C@@H]1/C=C/C(=O)O conformer 3, 8.5 kJ/mol
N 2.487 -0.131 0.566
C 1.838 1.028 0.030
C 0.916 1.816 0.882
C 0.351 1.087 -0.328
C -0.493 -0.086 -0.118
C -1.520 -0.424 -0.908
C -2.354 -1.611 -0.686
O -3.290 -1.924 -1.381
O -1.983 -2.349 0.388
H 2.507 -0.890 -0.101
H 2.034 -0.464 1.404
H 2.469 1.593 -0.642
H 0.666 1.401 1.848
H 0.953 2.894 0.847
H 0.097 1.699 -1.182
H -0.268 -0.723 0.728
H -1.803 0.169 -1.767
H -2.607 -3.083 0.421

18
N[C@@H]1C[C@@H]1/C=C/C(=O)O conformer 4, 9.3 kJ/mol
N 1.528 0.571 -1.546
C 0.184 0.398 -1.992
C -0.894 1.239 -1.421
C -0.935 -0.245 -1.133
C -0.611 -0.797 0.181
C -0.138 -0.129 1.241
C 0.201 -0.860 2.473
O 0.119 -2.051 2.644
O 0.636 -0.020 3.440
H 2.056 -0.285 -1.660
H 1.562 0.808 -0.564
H 0.120 0.162 -3.044
H -0.617 1.891 -0.604
H -1.651 1.640 -2.077
H -1.650 -0.821 -1.702
H -0.722 -1.870 0.297
H -0.017 0.945 1.262
H 0.831 -0.576 4.205